Proton affinities (computed, isolated molecules, 298.15 K, machine-learned potential, ±0.5 kcal/mol):

C1CC(C2=NCCO2)C1

ion formed: atom | proton affinity (kcal/mol)
- C1CC(C2=[NH+]CCO2)C1: N | 228.7

N#CCC1C=CC1

- [NH+]#CCC1C=CC1: N | 192.4